**Calculated conformers (gas phase, atoms numbered as in the SMILES, hydrogens last, machine-learned potential, ±0.004 eV)**

C=CC[C@@H](C=C)OC(=O)Cc1ccc(C)cc1

| conformer | shape | ΔE (eV) |
| --- | --- | --- |
| 1 | C1-C2-C3-C4 113°; C2-C3-C4-C5 176°; C3-C4-C5-C6 119°; C3-C4-O7-C8 99°; C4-O7-C8-O9 5° | 0.000 |
| 2 | C1-C2-C3-C4 -114°; C2-C3-C4-C5 -66°; C3-C4-C5-C6 -19°; C3-C4-O7-C8 78°; C4-O7-C8-O9 5° | 0.054 |
| 3 | C1-C2-C3-C4 120°; C2-C3-C4-C5 176°; C3-C4-C5-C6 -128°; C3-C4-O7-C8 153°; C4-O7-C8-O9 -6° | 0.055 |
| 4 | C1-C2-C3-C4 132°; C2-C3-C4-C5 -66°; C3-C4-C5-C6 -13°; C3-C4-O7-C8 77°; C4-O7-C8-O9 8° | 0.073 |
| 5 | C1-C2-C3-C4 116°; C2-C3-C4-C5 179°; C3-C4-C5-C6 121°; C3-C4-O7-C8 99°; C4-O7-C8-O9 5° | 0.077 |

C=CC[C@@H](C=C)OC(=O)Cc1ccc(N)cc1

| conformer | shape | ΔE (eV) |
| --- | --- | --- |
| 1 | C1-C2-C3-C4 116°; C2-C3-C4-C5 177°; C3-C4-C5-C6 122°; C3-C4-O7-C8 104°; C4-O7-C8-O9 5° | 0.000 |
| 2 | C1-C2-C3-C4 114°; C2-C3-C4-C5 178°; C3-C4-C5-C6 -116°; C3-C4-O7-C8 98°; C4-O7-C8-O9 6° | 0.003 |
| 3 | C1-C2-C3-C4 -109°; C2-C3-C4-C5 -56°; C3-C4-C5-C6 -110°; C3-C4-O7-C8 78°; C4-O7-C8-O9 5° | 0.014 |
| 4 | C1-C2-C3-C4 121°; C2-C3-C4-C5 -64°; C3-C4-C5-C6 122°; C3-C4-O7-C8 76°; C4-O7-C8-O9 8° | 0.028 |
| 5 | C1-C2-C3-C4 123°; C2-C3-C4-C5 -64°; C3-C4-C5-C6 122°; C3-C4-O7-C8 75°; C4-O7-C8-O9 9° | 0.034 |